**Electron affinities of radicals (computed, isolated molecules, 298.15 K, ±2 kJ/mol)**

radical	anion	electron affinity (kJ/mol)
COCC(=O)OP([O])(=O)O	COCC(=O)OP(=O)([O-])O	466